Distorted molecules: computed positions (Å), displacements from the relaxed shape (Å), forces (eV/Å, ±0.009) and work on the way back, half of force times distance (eV); atoms in the order of the SMILES, hydrogens last

CC(=O)N/C=C/C(=O)Cc1ccc(N)cc1:

{"atoms": ["C", "C", "O", "N", "C", "C", "C", "O", "C", "C", "C", "C", "C", "N", "C", "C", "H", "H", "H", "H", "H", "H", "H", "H", "H", "H", "H", "H", "H", "H"],
 "positions": [[1.543, 2.519, -3.845], [1.728, 1.884, -2.454], [2.313, 0.869, -2.241], [0.911, 2.394, -1.542], [0.773, 1.859, -0.27], [-0.023, 2.316, 0.861], [-0.047, 1.667, 2.034], [-0.963, 2.233, 2.869], [0.544, 0.321, 2.366], [0.015, -0.754, 1.797], [0.534, -1.661, 0.869], [-0.009, -2.856, 0.219], [-1.453, -3.016, 0.629], [-2.069, -4.146, 0.022], [-2.106, -2.207, 1.419], [-1.396, -1.029, 2.021], [2.562, 2.396, -4.339], [0.815, 2.1, -4.49], [1.466, 3.744, -3.763], [0.46, 3.29, -1.811], [1.451, 1.065, -0.178], [-0.625, 3.1, 0.539], [0.503, 0.338, 3.486], [1.75, 0.479, 2.044], [1.653, -1.49, 0.744], [0.465, -3.458, -0.253], [-1.539, -4.406, -0.919], [-3.147, -3.944, -0.001], [-3.201, -2.306, 1.589], [-1.96, -0.492, 2.721]],
 "displacements": [[-0.051, 0.026, -0.043], [0.093, 0.11, 0.026], [0.028, 0.099, 0.045], [0.067, 0.061, -0.046], [0.049, 0.087, -0.03], [0.005, 0.025, 0.12], [0.118, -0.006, -0.032], [-0.067, 0.051, -0.031], [-0.026, -0.06, -0.007], [0.131, 0.049, 0.064], [-0.025, -0.007, 0.006], [0.072, -0.12, -0.051], [-0.027, -0.024, 0.094], [-0.01, -0.032, 0.027], [0.003, -0.066, 0.012], [0.066, 0.035, 0.028], [0.034, 0.082, -0.015], [0.036, 0.016, -0.09], [0.033, 0.182, -0.078], [0.131, 0.12, -0.107], [0.159, 0.204, -0.046], [-0.025, -0.099, -0.055], [-0.07, 0.055, 0.028], [0.145, 0.043, 0.01], [0.049, -0.013, 0.104], [-0.003, -0.07, 0.144], [0.119, 0.032, -0.05], [-0.088, 0.083, 0.077], [-0.049, 0.024, -0.039], [0.051, -0.08, 0.059]],
 "forces": [[3.747, 3.482, 0.578], [-1.329, -0.532, -2.617], [1.768, -1.341, -0.131], [-2.687, 3.183, 2.231], [-1.279, 1.467, 2.509], [3.932, -0.571, -8.141], [-5.861, 1.087, 5.735], [3.936, -2.642, -2.289], [7.076, 7.065, 3.326], [-7.772, -7.248, -3.636], [3.545, -1.934, -1.433], [-8.501, 11.17, 9.936], [4.425, -3.718, -4.779], [-1.073, 0.401, -1.483], [-0.441, 5.137, 3.341], [0.592, -2.903, -1.468], [-1.354, 0.012, 0.387], [-0.911, -0.421, -0.118], [-0.266, -3.094, -0.204], [0.306, -1.178, 0.65], [0.614, -1.206, 0.347], [-1.295, 1.414, 0.676], [0.243, -0.298, -0.84], [-2.826, -0.699, 0.998], [-1.267, -0.324, -0.326], [5.737, -7.121, -5.883], [-2.348, 0.805, 2.6], [2.866, -1.038, -0.738], [1.018, 0.0, 0.014], [-0.593, 1.046, 0.759]],
 "work": [[0.063], [0.125], [0.045], [0.044], [0.005], [0.486], [0.441], [0.164], [0.316], [0.803], [0.042], [1.23], [0.24], [0.021], [0.15], [0.052], [0.025], [0.014], [0.278], [0.085], [0.082], [0.072], [0.028], [0.215], [0.046], [0.183], [0.192], [0.198], [0.025], [0.035]]}

Sum of the work: 5.704 eV. Energy above the relaxed shape: 5.725 eV

N=C/C=C/Cl:

{"atoms": ["N", "C", "C", "C", "Cl", "H", "H", "H", "H"],
 "positions": [[-1.613, 1.216, 0.037], [-0.432, 0.869, 0.231], [-0.119, -0.524, -0.153], [1.114, -0.941, -0.09], [1.562, -2.656, -0.503], [-1.737, 2.205, 0.27], [0.331, 1.446, 0.476], [-0.938, -1.22, -0.512], [1.919, -0.441, 0.291]],
 "displacements": [[0.046, -0.047, -0.006], [0.03, 0.04, 0.086], [0.03, 0.029, 0.036], [0.015, 0.073, -0.014], [0.026, -0.026, -0.056], [-0.032, -0.038, -0.044], [-0.043, -0.004, -0.002], [0.021, -0.036, 0.014], [-0.004, -0.039, 0.032]],
 "forces": [[-2.131, 1.549, 0.2], [-1.863, -4.325, -2.035], [-1.823, -0.421, -0.271], [-0.009, -3.567, -0.825], [-0.407, 1.6, 0.29], [-0.077, -0.168, -0.062], [3.387, 2.779, 1.466], [1.007, 1.245, 0.517], [1.918, 1.306, 0.72]],
 "work": [[0.086], [0.202], [0.038], [0.124], [0.034], [-0.006], [0.08], [0.008], [0.018]]}

Sum of the work: 0.585 eV. Energy above the relaxed shape: 0.576 eV